**Calculated reaction thermochemistry (gas phase, 298.15 K, ±0.6 kcal/mol)**

{"reaction": "CSCOC(=O)C(O)S + water, O -> CSCO + O=C(O)C(O)S", "type": "hydrolysis of the C(=O)-O bond", "reaction_enthalpy_kcal_per_mol": 2.3}
{"reaction": "CSCOC(=O)C(O)S + hydrogen peroxide, OO -> CS(=O)COC(=O)C(O)S + water, O", "type": "oxidation of the sulfur atom with hydrogen peroxide", "reaction_enthalpy_kcal_per_mol": -49.3}
{"reaction": "CSCOC(=O)C(O)S + chlorine, ClCl -> CSC(Cl)OC(=O)C(O)S + hydrogen chloride, Cl", "type": "chlorination of a saturated carbon", "reaction_enthalpy_kcal_per_mol": -27.5}
{"reaction": "CSCOC(=O)C(O)S + methane, C -> CC(O)S + CSCOC=O", "type": "exchange of groups with methane", "reaction_enthalpy_kcal_per_mol": 6.3}
{"reaction": "CSCOC(=O)C(O)S + methane, C -> CSCOC(C)=O + OCS", "type": "exchange of groups with methane", "reaction_enthalpy_kcal_per_mol": 2.5}
{"reaction": "CSCOC(=O)C(O)S + chlorine, ClCl -> CSCOC(=O)C(O)(S)Cl + hydrogen chloride, Cl", "type": "chlorination of a saturated carbon", "reaction_enthalpy_kcal_per_mol": -27.3}
{"reaction": "CSCOC(=O)C(O)S -> CSCOC(=O)C(=O)S + hydrogen, [H][H]", "type": "loss of hydrogen from the alcohol", "reaction_enthalpy_kcal_per_mol": 15.6}
{"reaction": "CCCC(=O)CN(C)C + hydroxylamine, NO -> CCCC(CN(C)C)=NO + water, O", "type": "oxime formation", "reaction_enthalpy_kcal_per_mol": -11.5}
{"reaction": "CCCC(=O)CN(C)C + methane, C -> ethane, CC + CCC(=O)CN(C)C", "type": "exchange of groups with methane", "reaction_enthalpy_kcal_per_mol": 2.6}
{"reaction": "CCCC(=O)CN(C)C + methanol, CO -> CCCC(O)(CN(C)C)OC", "type": "addition of methanol to the carbonyl group", "reaction_enthalpy_kcal_per_mol": -9.3}
{"reaction": "CCCC(=O)CN(C)C + methane, C -> CCCC=O + CCN(C)C", "type": "exchange of groups with methane", "reaction_enthalpy_kcal_per_mol": 9.0}
{"reaction": "CCCC(=O)CN(C)C + chlorine, ClCl -> CC(Cl)CC(=O)CN(C)C + hydrogen chloride, Cl", "type": "chlorination of a saturated carbon", "reaction_enthalpy_kcal_per_mol": -31.5}
{"reaction": "CCCC(=O)CN(C)C + methylamine, CN -> CCCC(CN(C)C)=NC + water, O", "type": "imine formation with methylamine", "reaction_enthalpy_kcal_per_mol": -0.2}
{"reaction": "CCCC(=O)CN(C)C + chlorine, ClCl -> CN(C)CC(=O)CCCCl + hydrogen chloride, Cl", "type": "chlorination of a saturated carbon", "reaction_enthalpy_kcal_per_mol": -29.0}
{"reaction": "CCCC(=O)CN(C)C + hydrogen, [H][H] -> CCCC(O)CN(C)C", "type": "hydrogenation of the C=O bond", "reaction_enthalpy_kcal_per_mol": -16.8}
{"reaction": "C=CCC(C)C + hydrogen chloride, Cl -> CC(C)CCCCl", "type": "addition of hydrogen chloride to the C=C bond", "reaction_enthalpy_kcal_per_mol": -14.2}
{"reaction": "C=CCC(C)C + hydrogen, [H][H] -> CCCC(C)C", "type": "hydrogenation of the C=C bond", "reaction_enthalpy_kcal_per_mol": -29.5}
{"reaction": "C=CCC(C)C + water, O -> CC(C)CC(C)O", "type": "addition of water to the C=C bond", "reaction_enthalpy_kcal_per_mol": -11.8}
{"reaction": "C=CCC(C)C + hydrogen chloride, Cl -> CC(C)CC(C)Cl", "type": "addition of hydrogen chloride to the C=C bond", "reaction_enthalpy_kcal_per_mol": -17.8}
{"reaction": "C=CCC(C)C + water, O -> CC(C)CCCO", "type": "addition of water to the C=C bond", "reaction_enthalpy_kcal_per_mol": -7.5}
{"reaction": "C=CCC(C)C + 1,3-butadiene, C=CC=C -> CC(C)CC1CC=CCC1", "type": "Diels-Alder reaction with 1,3-butadiene", "reaction_enthalpy_kcal_per_mol": -39.0}
{"reaction": "C=CCC(C)C + hydrogen bromide, Br -> CC(C)CCCBr", "type": "addition of hydrogen bromide to the C=C bond", "reaction_enthalpy_kcal_per_mol": -16.5}
{"reaction": "C=CCC(C)C + chlorine, ClCl -> C=CCC(C)(C)Cl + hydrogen chloride, Cl", "type": "chlorination of a saturated carbon", "reaction_enthalpy_kcal_per_mol": -33.6}
{"reaction": "COC1CCCC1C + chlorine, ClCl -> COC1(Cl)CCCC1C + hydrogen chloride, Cl", "type": "chlorination of a saturated carbon", "reaction_enthalpy_kcal_per_mol": -36.2}
{"reaction": "COC1CCCC1C + chlorine, ClCl -> CC1CCCC1OCCl + hydrogen chloride, Cl", "type": "chlorination of a saturated carbon", "reaction_enthalpy_kcal_per_mol": -32.8}
{"reaction": "COCCC(=O)CO + hydrogen cyanide, C#N -> COCCC(O)(C#N)CO", "type": "addition of hydrogen cyanide to the carbonyl group", "reaction_enthalpy_kcal_per_mol": -13.4}
{"reaction": "COCCC(=O)CO + methane, C -> CC(=O)CO + CCOC", "type": "exchange of groups with methane", "reaction_enthalpy_kcal_per_mol": 2.6}
{"reaction": "COCCC(=O)CO + chlorine, ClCl -> COCCC(=O)C(O)Cl + hydrogen chloride, Cl", "type": "chlorination of a saturated carbon", "reaction_enthalpy_kcal_per_mol": -31.8}
{"reaction": "COCCC(=O)CO + hydroxylamine, NO -> COCCC(CO)=NO + water, O", "type": "oxime formation", "reaction_enthalpy_kcal_per_mol": -10.1}
{"reaction": "COCCC(=O)CO + water, O -> COCCC(O)(O)CO", "type": "hydration of the carbonyl group", "reaction_enthalpy_kcal_per_mol": -8.0}
{"reaction": "COCCC(=O)CO + methylamine, CN -> CN=C(CO)CCOC + water, O", "type": "imine formation with methylamine", "reaction_enthalpy_kcal_per_mol": -0.4}
{"reaction": "COCCC(=O)CO + hydrogen, [H][H] -> COCCC(O)CO", "type": "hydrogenation of the C=O bond", "reaction_enthalpy_kcal_per_mol": -15.6}
{"reaction": "COCCC(=O)CO -> COCCC(=O)C=O + hydrogen, [H][H]", "type": "loss of hydrogen from the alcohol", "reaction_enthalpy_kcal_per_mol": 24.5}
{"reaction": "C#CCCC(O)=CC + bromine, BrBr -> C#CCCC(O)(Br)C(C)Br", "type": "addition of bromine to the C=C bond", "reaction_enthalpy_kcal_per_mol": -28.4}
{"reaction": "C#CCCC(O)=CC + hydrogen, [H][H] -> C=CCCC(O)=CC", "type": "hydrogenation of the C#C bond to C=C", "reaction_enthalpy_kcal_per_mol": -39.5}
{"reaction": "C#CCCC(O)=CC + water, O -> C#CCCC(O)C(C)O", "type": "addition of water to the C=C bond", "reaction_enthalpy_kcal_per_mol": -7.7}
{"reaction": "C#CCCC(O)=CC + hydrogen bromide, Br -> C#CCCC(O)C(C)Br", "type": "addition of hydrogen bromide to the C=C bond", "reaction_enthalpy_kcal_per_mol": -14.3}
{"reaction": "C#CCCC(O)=CC + chlorine, ClCl -> C#CCC(Cl)C(O)=CC + hydrogen chloride, Cl", "type": "chlorination of a saturated carbon", "reaction_enthalpy_kcal_per_mol": -28.3}
{"reaction": "C#CCCC(O)=CC + methane, C -> acetylene, C#C + CC=C(O)CCC", "type": "exchange of groups with methane", "reaction_enthalpy_kcal_per_mol": 7.4}
{"reaction": "C#CCCC(O)=CC + hydrogen, [H][H] -> C#CCCC(O)CC", "type": "hydrogenation of the C=C bond", "reaction_enthalpy_kcal_per_mol": -24.5}
{"reaction": "C#CCCC(O)=CC + chlorine, ClCl -> C#CC(Cl)CC(O)=CC + hydrogen chloride, Cl", "type": "chlorination of a saturated carbon", "reaction_enthalpy_kcal_per_mol": -26.8}
{"reaction": "COCC(C)CC1CC1 + chlorine, ClCl -> COCC(CCl)CC1CC1 + hydrogen chloride, Cl", "type": "chlorination of a saturated carbon", "reaction_enthalpy_kcal_per_mol": -29.3}
{"reaction": "COCC(C)CC1CC1 + methane, C -> methylcyclopropane, CC1CC1 + COCC(C)C", "type": "exchange of groups with methane", "reaction_enthalpy_kcal_per_mol": 3.0}
{"reaction": "COCC(C)CC1CC1 + hydrogen, [H][H] -> CCCCC(C)COC", "type": "opening of the three-membered ring with hydrogen", "reaction_enthalpy_kcal_per_mol": -35.3}
{"reaction": "COCC(C)CC1CC1 + chlorine, ClCl -> CC(COCCl)CC1CC1 + hydrogen chloride, Cl", "type": "chlorination of a saturated carbon", "reaction_enthalpy_kcal_per_mol": -32.5}
{"reaction": "COCC(C)CC1CC1 + hydrogen, [H][H] -> COCC(C)CC(C)C", "type": "opening of the three-membered ring with hydrogen", "reaction_enthalpy_kcal_per_mol": -36.8}
{"reaction": "COCC(C)CC1CC1 + methane, C -> ethane, CC + COCCCC1CC1", "type": "exchange of groups with methane", "reaction_enthalpy_kcal_per_mol": 4.3}
{"reaction": "CSC1COO1 + chlorine, ClCl -> CSC1OOC1Cl + hydrogen chloride, Cl", "type": "chlorination of a saturated carbon", "reaction_enthalpy_kcal_per_mol": -31.6}
{"reaction": "CSC1COO1 + hydrogen peroxide, OO -> CS(=O)C1COO1 + water, O", "type": "oxidation of the sulfur atom with hydrogen peroxide", "reaction_enthalpy_kcal_per_mol": -48.1}
{"reaction": "CSC1COO1 + chlorine, ClCl -> CSC1(Cl)COO1 + hydrogen chloride, Cl", "type": "chlorination of a saturated carbon", "reaction_enthalpy_kcal_per_mol": -30.0}